**Bond lengths and angles (calculated, isolated molecules, atoms numbered as in the SMILES, hydrogens last)**

C#CN1C[C@H](/N=C/[C@]23CCCC[C@H]2CNCC3)C[C@@H]1C(N)=O

| bond | length (Å) |
| --- | --- |
| C1#C2 | 1.208 |
| C2-N3 | 1.344 |
| N3-C4 | 1.473 |
| C4-C5 | 1.523 |
| C5-N6 | 1.462 |
| N6=C7 | 1.268 |
| C7-C8 | 1.511 |
| C8-C9 | 1.543 |
| C9-C10 | 1.524 |
| C10-C11 | 1.522 |
| C11-C12 | 1.523 |
| C12-C13 | 1.528 |
| C13-C14 | 1.533 |
| C14-N15 | 1.457 |
| N15-C16 | 1.460 |
| C16-C17 | 1.529 |
| C5-C18 | 1.533 |
| C18-C19 | 1.528 |
| C19-C20 | 1.529 |
| C20-N21 | 1.347 |
| C20=O22 | 1.219 |
| C19-N3 | 1.473 |
| C13-C8 | 1.546 |
| C17-C8 | 1.531 |
| C1-H23 | 1.060 |
| C4-H24 | 1.087 |
| C4-H25 | 1.094 |
| C5-H26 | 1.091 |
| C7-H27 | 1.095 |
| C9-H28 | 1.096 |
| C9-H29 | 1.093 |
| C10-H30 | 1.093 |
| C10-H31 | 1.091 |
| C11-H32 | 1.091 |
| C11-H33 | 1.094 |
| C12-H34 | 1.094 |
| C12-H35 | 1.093 |
| C13-H36 | 1.098 |
| C14-H37 | 1.094 |
| C14-H38 | 1.091 |
| N15-H39 | 1.013 |
| C16-H40 | 1.090 |
| C16-H41 | 1.091 |
| C17-H42 | 1.091 |
| C17-H43 | 1.092 |
| C18-H44 | 1.086 |
| C18-H45 | 1.090 |
| C19-H46 | 1.092 |
| N21-H47 | 1.004 |
| N21-H48 | 1.003 |

| angle | value (degrees) |
| --- | --- |
| C1-C2-N3 | 178.3 |
| C2-N3-C4 | 118.0 |
| C2-N3-C19 | 118.4 |
| C4-N3-C19 | 110.6 |
| N3-C4-C5 | 103.3 |
| C4-C5-N6 | 109.1 |
| C4-C5-C18 | 101.5 |
| N6-C5-C18 | 118.5 |
| C5-N6-C7 | 120.5 |
| N6-C7-C8 | 123.2 |
| C7-C8-C9 | 105.1 |
| C7-C8-C13 | 107.9 |
| C7-C8-C17 | 111.5 |
| C9-C8-C13 | 110.1 |

C#CN1C[C@H](NC(=O)c2ccccc2)C[C@@H]1C

| bond | length (Å) |
| --- | --- |
| C1#C2 | 1.208 |
| C2-N3 | 1.346 |
| N3-C4 | 1.464 |
| C4-C5 | 1.516 |
| C5-N6 | 1.451 |
| N6-C7 | 1.360 |
| C7=O8 | 1.222 |
| C7-C9 | 1.496 |
| C9:C10 | 1.394 |
| C10:C11 | 1.388 |
| C11:C12 | 1.392 |
| C12:C13 | 1.390 |
| C13:C14 | 1.390 |
| C5-C15 | 1.536 |
| C15-C16 | 1.542 |
| C16-C17 | 1.514 |
| C16-N3 | 1.484 |
| C14:C9 | 1.395 |
| C1-H18 | 1.060 |
| C4-H19 | 1.096 |
| C4-H20 | 1.088 |
| C5-H21 | 1.086 |
| N6-H22 | 1.007 |
| C10-H23 | 1.080 |
| C11-H24 | 1.081 |
| C12-H25 | 1.081 |
| C13-H26 | 1.081 |
| C14-H27 | 1.081 |
| C15-H28 | 1.088 |
| C15-H29 | 1.089 |
| C16-H30 | 1.094 |
| C17-H31 | 1.090 |
| C17-H32 | 1.090 |
| C17-H33 | 1.089 |

| angle | value (degrees) |
| --- | --- |
| C1-C2-N3 | 178.7 |
| C2-N3-C4 | 118.1 |
| C2-N3-C16 | 117.1 |
| C4-N3-C16 | 108.5 |
| N3-C4-C5 | 100.7 |
| C4-C5-N6 | 108.5 |
| C4-C5-C15 | 102.0 |
| N6-C5-C15 | 112.3 |
| C5-N6-C7 | 120.0 |
| N6-C7-O8 | 122.0 |
| N6-C7-C9 | 116.1 |
| O8-C7-C9 | 121.9 |
| C7-C9-C10 | 117.4 |
| C7-C9-C14 | 123.0 |

C#CN1C[C@H]2[C@H](C(N)=O)[C@](C(F)F)([Si](C)(C)C)[C@H]2[C@@]1(C)NC

| bond | length (Å) |
| --- | --- |
| C1#C2 | 1.208 |
| C2-N3 | 1.346 |
| N3-C4 | 1.467 |
| C4-C5 | 1.516 |
| C5-C6 | 1.530 |
| C6-C7 | 1.513 |
| C7-N8 | 1.354 |
| C7=O9 | 1.219 |
| C6-C10 | 1.569 |
| C10-C11 | 1.508 |
| C11-F12 | 1.362 |
| C11-F13 | 1.385 |
| C10-Si14 | 1.922 |
| Si14-C15 | 1.871 |
| Si14-C16 | 1.868 |
| Si14-C17 | 1.865 |
| C10-C18 | 1.577 |
| C18-C19 | 1.540 |
| C19-C20 | 1.533 |
| C19-N21 | 1.451 |
| N21-C22 | 1.458 |
| C19-N3 | 1.483 |
| C18-C5 | 1.559 |
| C1-H23 | 1.061 |
| C4-H24 | 1.089 |
| C4-H25 | 1.094 |
| C5-H26 | 1.086 |
| C6-H27 | 1.095 |
| N8-H28 | 1.003 |
| N8-H29 | 1.004 |
| C11-H30 | 1.084 |
| C15-H31 | 1.089 |
| C15-H32 | 1.092 |
| C15-H33 | 1.091 |
| C16-H34 | 1.089 |
| C16-H35 | 1.091 |
| C16-H36 | 1.092 |
| C17-H37 | 1.092 |
| C17-H38 | 1.088 |
| C17-H39 | 1.090 |
| C18-H40 | 1.089 |
| C20-H41 | 1.090 |
| C20-H42 | 1.090 |
| C20-H43 | 1.088 |
| N21-H44 | 1.014 |
| C22-H45 | 1.094 |
| C22-H46 | 1.088 |
| C22-H47 | 1.088 |

| angle | value (degrees) |
| --- | --- |
| C1-C2-N3 | 178.0 |
| C2-N3-C4 | 118.0 |
| C2-N3-C19 | 117.3 |
| C4-N3-C19 | 108.1 |
| N3-C4-C5 | 101.7 |
| C4-C5-C6 | 113.7 |
| C4-C5-C18 | 106.8 |
| C6-C5-C18 | 89.9 |
| C5-C6-C7 | 116.6 |
| C5-C6-C10 | 91.0 |
| C7-C6-C10 | 122.4 |
| C6-C7-N8 | 114.9 |
| C6-C7-O9 | 122.2 |
| N8-C7-O9 | 122.8 |

C#CN1C[C@H]2[C@H](C(N)=O)[C@@](C(F)F)([Si](C)(C)C)[C@@H]2[C@@]1(C)NC

| bond | length (Å) |
| --- | --- |
| C1#C2 | 1.212 |
| C2-N3 | 1.329 |
| N3-C4 | 1.480 |
| C4-C5 | 1.515 |
| C5-C6 | 1.547 |
| C6-C7 | 1.507 |
| C7-N8 | 1.355 |
| C7=O9 | 1.219 |
| C6-C10 | 1.590 |
| C10-C11 | 1.506 |
| C11-F12 | 1.366 |
| C11-F13 | 1.372 |
| C10-Si14 | 1.910 |
| Si14-C15 | 1.871 |
| Si14-C16 | 1.864 |
| Si14-C17 | 1.864 |
| C10-C18 | 1.569 |
| C18-C19 | 1.520 |
| C19-C20 | 1.515 |
| C19-N21 | 1.439 |
| N21-C22 | 1.457 |
| C19-N3 | 1.537 |
| C18-C5 | 1.511 |
| C1-H23 | 1.060 |
| C4-H24 | 1.089 |
| C4-H25 | 1.096 |
| C5-H26 | 1.089 |
| C6-H27 | 1.092 |
| N8-H28 | 1.004 |
| N8-H29 | 1.002 |
| C11-H30 | 1.088 |
| C15-H31 | 1.091 |
| C15-H32 | 1.091 |
| C15-H33 | 1.092 |
| C16-H34 | 1.091 |
| C16-H35 | 1.091 |
| C16-H36 | 1.091 |
| C17-H37 | 1.092 |
| C17-H38 | 1.090 |
| C17-H39 | 1.091 |
| C18-H40 | 1.095 |
| C20-H41 | 1.091 |
| C20-H42 | 1.088 |
| C20-H43 | 1.086 |
| N21-H44 | 1.011 |
| C22-H45 | 1.094 |
| C22-H46 | 1.090 |
| C22-H47 | 1.087 |

| angle | value (degrees) |
| --- | --- |
| C1-C2-N3 | 177.5 |
| C2-N3-C4 | 122.0 |
| C2-N3-C19 | 120.1 |
| C4-N3-C19 | 115.9 |
| N3-C4-C5 | 97.3 |
| C4-C5-C6 | 137.2 |
| C4-C5-C18 | 101.4 |
| C6-C5-C18 | 87.0 |
| C5-C6-C7 | 121.7 |
| C5-C6-C10 | 88.2 |
| C7-C6-C10 | 117.3 |
| C6-C7-N8 | 115.8 |
| C6-C7-O9 | 121.2 |
| N8-C7-O9 | 123.0 |